Conformers (calculated, gas phase, atoms numbered as in the SMILES, hydrogens last, from a machine-learned potential, ±0.004 eV)

NC[C@@H]1CCC=C1CC(=O)O:

{"conformer": "1", "shape": "H12-N1-C2-C3 -163°; N1-C2-C3-C4 -163°; C6-C7-C8-C9 107°; C7-C8-C9-O10 -100°; C8-C9-O11-H24 0°; hydrogen bond O11-H···N1 1.79 Å", "relative_energy_ev": 0.000}
{"conformer": "2", "shape": "H12-N1-C2-C3 59°; N1-C2-C3-C4 -174°; C6-C7-C8-C9 121°; C7-C8-C9-O10 -7°; C8-C9-O11-H24 179°", "relative_energy_ev": 0.058}
{"conformer": "3", "shape": "H12-N1-C2-C3 -177°; N1-C2-C3-C4 -177°; C6-C7-C8-C9 122°; C7-C8-C9-O10 4°; C8-C9-O11-H24 -180°", "relative_energy_ev": 0.106}
{"conformer": "4", "shape": "H12-N1-C2-C3 -60°; N1-C2-C3-C4 -61°; C6-C7-C8-C9 120°; C7-C8-C9-O10 4°; C8-C9-O11-H24 -179°", "relative_energy_ev": 0.125}
{"conformer": "5", "shape": "H12-N1-C2-C3 68°; N1-C2-C3-C4 -62°; C6-C7-C8-C9 118°; C7-C8-C9-O10 102°; C8-C9-O11-H24 178°", "relative_energy_ev": 0.140}

NC[C@@H]1CCC=C1c1ccc(C(F)(F)F)cc1:

{"conformer": "1", "shape": "H18-N1-C2-C3 -176°; N1-C2-C3-C4 55°; C6-C7-C8-C9 157°; C10-C11-C12-F13 -152°", "relative_energy_ev": 0.000}
{"conformer": "2", "shape": "H18-N1-C2-C3 66°; N1-C2-C3-C4 -66°; C6-C7-C8-C9 141°; C10-C11-C12-F13 67°", "relative_energy_ev": 0.036}
{"conformer": "3", "shape": "H18-N1-C2-C3 -68°; N1-C2-C3-C4 -178°; C6-C7-C8-C9 -26°; C10-C11-C12-F13 152°", "relative_energy_ev": 0.047}
{"conformer": "4", "shape": "H18-N1-C2-C3 167°; N1-C2-C3-C4 -167°; C6-C7-C8-C9 -44°; C10-C11-C12-F13 100°", "relative_energy_ev": 0.077}
{"conformer": "5", "shape": "H18-N1-C2-C3 -75°; N1-C2-C3-C4 55°; C6-C7-C8-C9 153°; C10-C11-C12-F13 -158°", "relative_energy_ev": 0.077}

NC[C@@H]1CCC=C1c1ccc(Cl)cc1:

{"conformer": "1", "shape": "H15-N1-C2-C3 -177°; N1-C2-C3-C4 56°; C6-C7-C8-C9 157°", "relative_energy_ev": 0.000}
{"conformer": "2", "shape": "H15-N1-C2-C3 68°; N1-C2-C3-C4 63°; C6-C7-C8-C9 -37°", "relative_energy_ev": 0.019}
{"conformer": "3", "shape": "H15-N1-C2-C3 173°; N1-C2-C3-C4 -69°; C6-C7-C8-C9 -23°", "relative_energy_ev": 0.037}
{"conformer": "4", "shape": "H15-N1-C2-C3 175°; N1-C2-C3-C4 -177°; C6-C7-C8-C9 154°", "relative_energy_ev": 0.047}
{"conformer": "5", "shape": "H15-N1-C2-C3 -75°; N1-C2-C3-C4 56°; C6-C7-C8-C9 -27°", "relative_energy_ev": 0.082}